Calculated conformers (isolated molecules, atoms numbered as in the SMILES, hydrogens last, from a machine-learned potential, ±0.1 kcal/mol)

CN(C)c1cc(OCc2ccnnc2)c2ccccc2c1

conformer: shape, energy above the lowest (kcal/mol)
1: C1-N2-C4-C5 -175°; C5-C6-O7-C8 0°; C6-O7-C8-C9 -71°; O7-C8-C9-C10 -20°, 0.00
2: C1-N2-C4-C5 -175°; C5-C6-O7-C8 -3°; C6-O7-C8-C9 -70°; O7-C8-C9-C10 -21°, 0.01
3: C1-N2-C4-C5 52°; C5-C6-O7-C8 0°; C6-O7-C8-C9 -70°; O7-C8-C9-C10 160°, 0.76
4: C1-N2-C4-C5 170°; C5-C6-O7-C8 -3°; C6-O7-C8-C9 -174°; O7-C8-C9-C10 -135°, 1.82
5: C1-N2-C4-C5 172°; C5-C6-O7-C8 1°; C6-O7-C8-C9 178°; O7-C8-C9-C10 83°, 2.04

CN(C)c1cc(S(N)(=O)=O)c(/C=N/c2nnns2)c(Br)c1C(N)=O

1: C1-N2-C4-C5 -11°; C5-C6-S7-N8 -111°; C6-S7-N8-H32 -57°; C6-C11-C12-N13 -42°; C12-N13-C14-N15 -17°; hydrogen bond N8-H···N13 2.06 Å, 0.00
2: C1-N2-C4-C5 -13°; C5-C6-S7-N8 -107°; C6-S7-N8-H32 147°; C6-C11-C12-N13 -38°; C12-N13-C14-N15 43°; hydrogen bond N8-H···N13 2.16 Å, 0.92
3: C1-N2-C4-C5 17°; C5-C6-S7-N8 -125°; C6-S7-N8-H32 -104°; C6-C11-C12-N13 -130°; C12-N13-C14-N15 -46°, 1.84
4: C1-N2-C4-C5 -14°; C5-C6-S7-N8 -135°; C6-S7-N8-H32 115°; C6-C11-C12-N13 71°; C12-N13-C14-N15 56°; hydrogen bond N8-H···N15 2.24 Å, 1.88
5: C1-N2-C4-C5 -113°; C5-C6-S7-N8 23°; C6-S7-N8-H32 -129°; C6-C11-C12-N13 -54°; C12-N13-C14-N15 39°, 5.15

CN(C)c1cc(S(N)(=O)=O)c(/C=N\c2nnns2)c(Br)c1C(N)=O

1: C1-N2-C4-C5 -12°; C5-C6-S7-N8 -80°; C6-S7-N8-H32 -73°; C6-C11-C12-N13 -99°; C12-N13-C14-N15 76°; hydrogen bond N8-H···N15 2.07 Å, 0.00
2: C1-N2-C4-C5 -118°; C5-C6-S7-N8 -80°; C6-S7-N8-H32 -74°; C6-C11-C12-N13 -97°; C12-N13-C14-N15 76°; hydrogen bond N8-H···N15 2.08 Å, 0.08
3: C1-N2-C4-C5 -113°; C5-C6-S7-N8 -109°; C6-S7-N8-H32 105°; C6-C11-C12-N13 -88°; C12-N13-C14-N15 -38°, 2.94
4: C1-N2-C4-C5 19°; C5-C6-S7-N8 -117°; C6-S7-N8-H32 -134°; C6-C11-C12-N13 -112°; C12-N13-C14-N15 41°, 3.02

CN(C)c1cc(S)cc(Br)c1

1: C1-N2-C4-C5 -165°; C5-C6-S7-H19 176°, 0.00
2: C1-N2-C4-C5 -16°; C5-C6-S7-H19 -3°, 0.26

CN(C)c1cc(S[C@H](C2CCCCC2)[N+](=O)[O-])cnn1

1: C1-N2-C4-C5 -11°; C5-C6-S7-C8 -85°; C6-S7-C8-C9 -180°; S7-C8-C9-C10 63°; S7-C8-N15-O16 -118°; C8 on C9 equatorial, 0.00
2: C1-N2-C4-C5 -13°; C5-C6-S7-C8 -93°; C6-S7-C8-C9 -168°; S7-C8-C9-C10 -57°; S7-C8-N15-O16 -158°; C8 on C9 equatorial, 0.85
3: C1-N2-C4-C5 167°; C5-C6-S7-C8 -119°; C6-S7-C8-C9 31°; S7-C8-C9-C10 62°; S7-C8-N15-O16 -108°; C8 on C9 equatorial, 0.93
4: C1-N2-C4-C5 -17°; C5-C6-S7-C8 -120°; C6-S7-C8-C9 31°; S7-C8-C9-C10 63°; S7-C8-N15-O16 72°; C8 on C9 equatorial, 1.00
5: C1-N2-C4-C5 -16°; C5-C6-S7-C8 -90°; C6-S7-C8-C9 49°; S7-C8-C9-C10 63°; S7-C8-N15-O16 -108°; C8 on C9 axial, 2.60

CN(C)c1cc([Si](C)(C)C)co1

1: C1-N2-C4-C5 -140°; C5-C6-Si7-C8 170°, 0.00
2: C1-N2-C4-C5 -6°; C5-C6-Si7-C8 -8°, 0.84